**Isomers, calculated (isolated molecules, 298.15 K)**

C6H10O3 (±0.8 kJ/mol):

| isomer | relative enthalpy (kJ/mol) |
| --- | --- |
| C[C@H]1C[C@@H](CO)OC1=O | 0 |
| C[C@H]1C[C@H](CO)OC1=O | 3 |

C11H17N3O4 (±1.2 kJ/mol):

| isomer | relative enthalpy (kJ/mol) |
| --- | --- |
| CC(=O)[C@](C)(n1cncn1)[C@@]1(CO)OCC[C@H]1O | 0 |
| CC(=O)[C@](C)(n1cncn1)[C@]1(CO)OCC[C@H]1O | 3 |
| CC(=O)[C@](C)(n1cncn1)[C@@]1(CO)OCC[C@@H]1O | 7 |
| CC(=O)[C@](C)(n1cncn1)[C@]1(CO)OCC[C@@H]1O | 7 |

C12H18OS2 (±3 kJ/mol):

| isomer | relative enthalpy (kJ/mol) |
| --- | --- |
| CC(C)(C)CSSCOc1ccccc1 | 0 |
| CCOc1cc(C)c(C[C@H]2CCCS2)s1 | 29 |
| O=C(C[C@H]1CCSC1)[C@@]12CC[C@@H]1CCS2 | 33 |
| OC[C@H](C#CS)[C@@H]1CC[C@H]2CC[C@@]2(S)C1 | 222 |